Computed forces (±0.009 eV/Å), one bond to hydrogen stretched or pressed. Atoms in the order of the SMILES, hydrogens last

| molecule | bond | relaxed length (Å) | length (Å) | force on H, away from its neighbour (eV/Å) | energy above the relaxed shape (eV) |
| --- | --- | --- | --- | --- | --- |
| CC(=O)C/C=C/c1ccc(C(F)(F)F)cc1 | C1–H19 | 1.09 | 1.31 | -3.94 | 0.53 |
| C=C[C@H](S/C=C/c1ccc(Cl)cc1)S(C)(=O)=O | C3–H21 | 1.09 | 1.42 | -4.27 | 0.96 |